Computed proton affinities of CCNS(=O)(=O)CC(=O)O (gas phase, 298.15 K, ±0.5 kcal/mol)

ion formed: atom, proton affinity (kcal/mol)
- CCNS(=O)(=[OH+])CC(=O)O: O, 197.0
- CCNS(=O)(=O)CC(O)=[OH+]: O, 196.3